## Calculated deprotonation enthalpies (gas phase, 298.15 K, machine-learned potential, ±0.5 kcal/mol)

### CC(C)(C)C(CO)Cc1ccc(F)cc1

ion formed: atom, deprotonation enthalpy (kcal/mol)
- CC(C)(C)C(C[O-])Cc1ccc(F)cc1: O, 365.0

### CC(C)C(CO)CP(C)C

- CC(C)C(C[O-])CP(C)C: O, 368.3

### CC(C)C(CO)Cc1ccc(C#N)cc1

- CC(C)C(C[O-])Cc1ccc(C#N)cc1: O, 359.4

### CC(C)C(CO)Cc1cccs1

- CC(C)C(C[O-])Cc1cccs1: O, 367.6

### CC(C)CC(CO)C(C)(C)C

- CC(C)CC(C[O-])C(C)(C)C: O, 370.2

### CC(C)CC(CO)C(N)=O

- CC(C)CC(CO)C([NH-])=O: N, 349.2
- CC(C)C[C-](CO)C(N)=O: C, 366.0

### CC(C)CC(CO)c1ccc(F)cc1

- CC(C)CC(C[O-])c1ccc(F)cc1: O, 365.8

### CC(C)CC(S)CO

- CC(C)CC([S-])CO: S, 341.1